## Computed geometry (isolated molecules, Å, at the energy minimum)

### CC(=O)O/C=C\[C@H]1C[C@H]1P(C)C, C9H15O2P

Rotational constants (GHz): 1.827, 0.313, 0.298

27
CC(=O)O/C=C\[C@H]1C[C@H]1P(C)C
C -0.0331 -1.2057 4.5856
C 1.0828 -1.0697 3.5966
O 2.1896 -1.5176 3.7163
O 0.6661 -0.3573 2.5164
C 1.5921 -0.1409 1.5087
C 1.2323 0.5176 0.4102
C -0.1126 1.0590 0.1546
C -0.2753 2.2791 -0.7088
C -0.7438 0.9459 -1.2265
P 0.1597 0.1524 -2.5888
C -0.9500 0.6373 -3.9694
C -0.4045 -1.5770 -2.3420
H 0.3159 -1.7620 5.4476
H -0.8708 -1.7207 4.1200
H -0.3783 -0.2191 4.8869
H 2.5762 -0.5357 1.6989
H 1.9936 0.6571 -0.3450
H -0.8059 0.9611 0.9766
H 0.6249 2.6877 -1.1469
H -1.0195 3.0068 -0.4233
H -1.8172 0.7834 -1.2168
H -1.9923 0.3949 -3.7557
H -0.8634 1.7088 -4.1443
H -0.6453 0.1202 -4.8787
H -0.0815 -2.1900 -3.1831
H -1.4903 -1.6407 -2.2533
H 0.0505 -1.9752 -1.4358

### CC(=O)O/C=C\[C@H]1C[C@@H]1P(C)C, C9H15O2P

Rotational constants (GHz): 1.656, 0.313, 0.287

27
CC(=O)O/C=C\[C@H]1C[C@@H]1P(C)C
C 3.7196 2.5107 0.9696
C 3.6694 1.0145 0.9593
O 4.4905 0.2769 1.4303
O 2.5428 0.5885 0.3278
C 2.3591 -0.7799 0.2254
C 1.2618 -1.2555 -0.3574
C 0.1758 -0.4414 -0.9220
C -0.6127 -0.9715 -2.0869
C -1.2560 -0.9099 -0.7285
P -2.5186 0.3509 -0.4086
C -2.4915 0.3315 1.4275
C -4.0292 -0.6548 -0.6927
H 2.8215 2.9050 1.4398
H 4.6017 2.8366 1.5079
H 3.7461 2.8800 -0.0534
H 3.1504 -1.3815 0.6406
H 1.1687 -2.3329 -0.4112
H 0.3288 0.6283 -0.8954
H -0.9383 -0.2592 -2.8312
H -0.3418 -1.9459 -2.4664
H -1.3654 -1.8576 -0.2099
H -3.3039 0.9476 1.8113
H -2.5956 -0.6796 1.8243
H -1.5506 0.7541 1.7780
H -4.9082 -0.0825 -0.3978
H -4.1162 -0.8849 -1.7536
H -4.0080 -1.5876 -0.1269

### C[C@H](OB(OC#N)c1cn(C=O)cn1)[C@H](C#N)[N+](=O)[O-], C9H8BN5O5

Rotational constants (GHz): 0.438, 0.229, 0.166

28
C[C@H](OB(OC#N)c1cn(C=O)cn1)[C@H](C#N)[N+](=O)[O-]
C -0.4923 -0.4280 3.1146
C -0.0350 -0.1837 1.6966
O -0.6690 -1.1556 0.8681
B -0.9759 -1.0072 -0.4284
O -1.7985 -1.9891 -0.9956
C -2.3161 -2.9247 -0.2641
N -2.8197 -3.7782 0.3354
C -0.5425 0.1140 -1.3936
C -1.0526 0.3807 -2.6348
N -0.3540 1.4675 -3.1076
C -0.5310 2.1117 -4.3427
O -1.3485 1.7671 -5.1442
C 0.5580 1.8122 -2.1336
N 0.4753 1.0327 -1.0990
C 1.4858 -0.3371 1.5226
C 1.9536 -1.6871 1.8125
N 2.2829 -2.7793 1.9932
N 2.1705 0.6670 2.4201
O 1.8305 1.8259 2.2473
O 2.9826 0.2678 3.2300
H -1.5738 -0.3314 3.1648
H -0.0484 0.3001 3.7916
H -0.2178 -1.4321 3.4331
H -0.2831 0.8195 1.3572
H -1.8269 -0.0837 -3.2178
H 0.1596 2.9525 -4.4764
H 1.2395 2.6374 -2.2567
H 1.7468 -0.0390 0.5075